Computed conformers (isolated molecules, atoms numbered as in the SMILES, hydrogens last, ±0.1 kcal/mol)

CC(=O)O[C@@H]1C(=O)OC[C@@H]1Cc1ccccc1:

| conformer | shape | ΔE (kcal/mol) |
| --- | --- | --- |
| 1 | C1-C2-O4-C5 -177°; C2-O4-C5-C6 -161°; C9-C10-C11-C12 178°; C10-C11-C12-C13 133° | 0.00 |
| 2 | C1-C2-O4-C5 179°; C2-O4-C5-C6 -167°; C9-C10-C11-C12 66°; C10-C11-C12-C13 -107° | 0.18 |
| 3 | C1-C2-O4-C5 172°; C2-O4-C5-C6 -91°; C9-C10-C11-C12 66°; C10-C11-C12-C13 76° | 0.62 |
| 4 | C1-C2-O4-C5 178°; C2-O4-C5-C6 -151°; C9-C10-C11-C12 60°; C10-C11-C12-C13 -98° | 1.24 |
| 5 | C1-C2-O4-C5 -174°; C2-O4-C5-C6 48°; C9-C10-C11-C12 62°; C10-C11-C12-C13 77° | 1.63 |

CC(=O)O[C@@H]1C(=O)OC[C@H]1c1ccc(N)cc1:

| conformer | shape | ΔE (kcal/mol) |
| --- | --- | --- |
| 1 | C1-C2-O4-C5 175°; C2-O4-C5-C6 -101°; C9-C10-C11-C12 -116°; C13-C14-N15-H27 -26° | 0.00 |
| 2 | C1-C2-O4-C5 177°; C2-O4-C5-C6 -99°; C9-C10-C11-C12 62°; C13-C14-N15-H27 -26° | 0.08 |
| 3 | C1-C2-O4-C5 177°; C2-O4-C5-C6 -117°; C9-C10-C11-C12 102°; C13-C14-N15-H27 -26° | 0.14 |
| 4 | C1-C2-O4-C5 178°; C2-O4-C5-C6 -167°; C9-C10-C11-C12 -157°; C13-C14-N15-H27 -27° | 0.61 |
| 5 | C1-C2-O4-C5 -176°; C2-O4-C5-C6 54°; C9-C10-C11-C12 48°; C13-C14-N15-H27 -28° | 1.29 |

CC(=O)O[C@@H]1C(=O)OC[C@@H]1c1cccs1:

| conformer | shape | ΔE (kcal/mol) |
| --- | --- | --- |
| 1 | C1-C2-O4-C5 -176°; C2-O4-C5-C6 -174°; C9-C10-C11-C12 142° | 0.00 |
| 2 | C1-C2-O4-C5 180°; C2-O4-C5-C6 -149°; C9-C10-C11-C12 135° | 0.75 |
| 3 | C1-C2-O4-C5 -177°; C2-O4-C5-C6 -153°; C9-C10-C11-C12 -41° | 0.95 |
| 4 | C1-C2-O4-C5 179°; C2-O4-C5-C6 49°; C9-C10-C11-C12 -30° | 1.09 |
| 5 | C1-C2-O4-C5 175°; C2-O4-C5-C6 -100°; C9-C10-C11-C12 -29° | 1.39 |